Distorted molecules, calculated positions (Å) and forces (eV/Å, ±0.009). Atoms in the order of the SMILES, hydrogens last

# COC/C(=C/c1ccc(OC)cc1)C1CC1

Energy above the relaxed shape: 0.510 eV

atom x y z Fx Fy Fz
C1 3.509 -1.286 2.142 0.399 -0.319 -0.501
O2 3.628 -1.957 0.897 0.545 0.096 0.092
C3 2.379 -2.411 0.413 0.738 -0.353 0.137
C4 1.534 -1.288 -0.006 -3.374 1.084 0.610
C5 0.286 -1.120 0.608 2.184 -0.035 -1.100
C6 -0.705 -0.030 0.377 -0.366 -3.469 1.263
C7 -0.333 1.253 0.157 -0.945 1.896 -0.764
C8 -1.324 2.232 0.006 0.627 1.215 -0.162
C9 -2.692 1.947 0.136 1.858 -1.389 0.324
O10 -3.522 2.964 0.001 -1.897 0.954 -0.090
C11 -4.936 2.681 0.148 1.389 -2.385 0.064
C12 -3.037 0.629 0.448 -0.764 -1.157 0.063
C13 -2.064 -0.387 0.570 0.259 1.855 -0.183
C14 2.033 -0.407 -1.104 -0.121 -0.930 0.524
C15 2.228 -1.029 -2.457 0.245 -0.312 -0.174
C16 1.183 0.007 -2.243 -1.472 -0.646 -0.068
H17 4.518 -1.038 2.482 -0.213 -0.180 -0.065
H18 3.016 -1.960 2.832 -0.101 0.014 0.505
H19 2.939 -0.374 2.041 -0.276 0.307 0.059
H20 1.899 -3.034 1.158 -0.341 -0.054 0.427
H21 2.608 -3.072 -0.410 0.189 -0.044 -0.426
H22 0.046 -1.883 1.356 -0.184 0.302 -0.225
H23 0.702 1.502 0.034 0.221 0.177 0.084
H24 -1.038 3.293 -0.198 -0.288 -1.063 0.198
H25 -5.129 2.289 1.170 0.039 0.298 -0.597
H26 -5.433 3.591 -0.003 -0.649 1.067 -0.323
H27 -5.223 1.878 -0.598 0.092 1.073 0.748
H28 -4.089 0.342 0.582 0.554 0.217 -0.015
H29 -2.342 -1.390 0.879 0.046 0.170 -0.227
H30 2.788 0.280 -0.805 0.572 0.474 0.136
H31 3.103 -0.789 -3.023 0.335 0.222 -0.138
H32 1.917 -2.055 -2.586 -0.180 -0.007 0.083
H33 0.131 -0.320 -2.270 0.672 0.158 0.140
H34 1.327 0.979 -2.631 0.205 0.764 -0.395

# O/N=C\Cc1cccs1

Energy above the relaxed shape: 2.932 eV

atom x y z Fx Fy Fz
O1 2.530 -0.754 2.345 4.605 -1.688 3.492
N2 2.556 -1.460 1.192 -5.276 0.719 -2.610
C3 1.366 -1.097 0.571 8.932 -5.771 -2.883
C4 0.647 -0.020 0.894 -7.560 4.728 1.401
C5 -0.645 0.210 -0.124 5.937 0.607 2.845
C6 -0.649 1.268 -0.951 -1.248 1.160 -1.268
C7 -1.784 1.258 -1.792 -1.723 -5.633 3.850
C8 -2.645 0.118 -1.408 0.541 -0.168 -2.371
S9 -1.830 -0.873 -0.236 -2.450 -0.826 -0.822
H10 3.366 -1.254 2.791 -2.955 2.321 -0.847
H11 1.470 -1.489 -0.463 -0.845 0.082 0.685
H12 0.097 -0.250 1.835 0.534 0.394 0.036
H13 1.102 0.976 1.063 0.235 -0.769 -0.255
H14 0.040 2.081 -0.906 0.534 0.175 -0.007
H15 -2.251 1.858 -2.430 -0.863 2.965 -2.705
H16 -3.472 -0.437 -2.039 1.602 1.704 1.460

# CC(C)CCO

Energy above the relaxed shape: 11.632 eV

atom x y z Fx Fy Fz
C1 0.909 -0.331 -1.385 -2.988 1.932 -1.691
C2 -0.611 -0.109 -0.294 15.222 30.823 -4.421
C3 -1.316 1.119 -1.000 18.465 -5.123 -8.921
C4 0.161 0.333 0.822 -4.869 5.767 2.606
C5 0.716 -0.721 1.570 10.981 11.036 3.012
O6 0.089 -1.719 1.629 -8.814 -13.408 1.792
H7 0.449 -0.500 -2.390 0.640 -0.023 0.621
H8 1.522 -1.120 -1.127 0.793 -2.011 0.742
H9 1.613 0.542 -1.477 -1.245 -0.289 0.475
H10 -0.866 -0.827 -0.359 -11.149 -28.186 -1.832
H11 -0.644 2.102 -1.322 -1.082 -2.462 1.938
H12 -2.067 1.376 -0.764 -17.449 6.004 6.847
H13 -1.513 0.921 -2.090 0.120 -0.797 0.724
H14 -1.020 0.643 1.353 3.048 0.038 0.664
H15 0.820 1.362 0.816 -1.866 -2.740 -0.452
H16 1.792 -0.879 1.050 -1.886 -0.204 1.188
H17 1.043 -0.151 2.656 -0.477 -1.628 -2.086
H18 -0.802 -1.846 2.123 2.554 1.270 -1.208

# COC(=O)[C@H]1CN1c1ccc(C)cc1

Energy above the relaxed shape: 0.308 eV

atom x y z Fx Fy Fz
C1 3.517 -1.998 -3.020 -0.921 0.668 0.414
O2 2.857 -1.120 -2.045 0.143 -0.542 -0.929
C3 1.722 -0.597 -2.531 -0.488 1.121 1.004
O4 1.276 -0.800 -3.627 0.021 -0.064 0.100
C5 1.110 0.359 -1.483 0.282 -1.565 -1.460
C6 0.200 1.418 -1.937 0.020 -0.167 1.460
N7 -0.333 0.211 -1.279 0.722 0.247 -0.753
C8 -0.776 0.290 0.055 -0.516 0.990 -0.930
C9 -1.784 1.189 0.377 -0.878 0.793 -1.340
C10 -2.342 1.192 1.644 0.393 0.358 0.069
C11 -1.846 0.381 2.655 0.658 -0.958 -0.567
C12 -2.405 0.400 4.041 -1.874 -0.655 -0.334
C13 -0.824 -0.527 2.292 -0.434 0.683 0.188
C14 -0.295 -0.563 1.002 0.597 -1.225 0.998
H15 4.387 -2.314 -2.507 0.739 -0.468 0.311
H16 2.850 -2.816 -3.279 0.109 -0.001 0.047
H17 3.770 -1.438 -3.910 -0.026 0.107 -0.092
H18 1.729 0.525 -0.635 0.295 0.135 0.598
H19 0.023 1.533 -2.968 -0.392 -0.009 -0.947
H20 0.248 2.301 -1.322 -0.187 0.292 -0.036
H21 -2.191 1.858 -0.448 0.580 -0.906 1.279
H22 -3.109 1.902 1.867 -0.453 0.288 0.109
H23 -3.194 -0.408 4.179 0.977 0.735 -0.219
H24 -2.957 1.332 4.213 0.399 -0.090 0.169
H25 -1.650 0.232 4.779 0.409 0.096 0.502
H26 -0.441 -1.176 3.056 0.194 -0.282 0.125
H27 0.477 -1.297 0.728 -0.370 0.418 0.234